Bond lengths and angles (calculated, gas phase, atoms numbered as in the SMILES, hydrogens last)

**CN([C@H]1CC[C@@]2(O)CCN[C@H]2[C@H]1Cl)C(C)(C)C**

bond: length (Å)
- C1-N2: 1.456
- N2-C3: 1.466
- C3-C4: 1.530
- C4-C5: 1.526
- C5-C6: 1.523
- C6-O7: 1.435
- C6-C8: 1.525
- C8-C9: 1.541
- C9-N10: 1.483
- N10-C11: 1.460
- C11-C12: 1.532
- C12-Cl13: 1.801
- N2-C14: 1.482
- C14-C15: 1.534
- C14-C16: 1.528
- C14-C17: 1.530
- C12-C3: 1.528
- C11-C6: 1.534
- C1-H18: 1.099
- C1-H19: 1.085
- C1-H20: 1.086
- C3-H21: 1.093
- C4-H22: 1.090
- C4-H23: 1.090
- C5-H24: 1.093
- C5-H25: 1.093
- O7-H26: 0.960
- C8-H27: 1.091
- C8-H28: 1.089
- C9-H29: 1.089
- C9-H30: 1.088
- N10-H31: 1.009
- C11-H32: 1.093
- C12-H33: 1.087
- C15-H34: 1.090
- C15-H35: 1.090
- C15-H36: 1.091
- C16-H37: 1.089
- C16-H38: 1.088
- C16-H39: 1.090
- C17-H40: 1.090
- C17-H41: 1.089
- C17-H42: 1.089

angle: value (degrees)
- C1-N2-C3: 114.2
- C1-N2-C14: 114.3
- C3-N2-C14: 113.9
- N2-C3-C4: 117.2
- N2-C3-C12: 111.8
- C4-C3-C12: 110.2
- C3-C4-C5: 109.3
- C4-C5-C6: 113.6
- C5-C6-O7: 109.8
- C5-C6-C8: 116.2
- C5-C6-C11: 115.0
- O7-C6-C8: 109.0
- O7-C6-C11: 103.6
- C8-C6-C11: 102.3

**C[C@H](Cc1ccc(Cl)cc1)OC(=O)C[N+](=O)[O-]**

bond: length (Å)
- C1-C2: 1.511
- C2-C3: 1.520
- C3-C4: 1.503
- C4:C5: 1.394
- C5:C6: 1.389
- C6:C7: 1.388
- C7-Cl8: 1.732
- C7:C9: 1.388
- C9:C10: 1.389
- C2-O11: 1.454
- O11-C12: 1.325
- C12=O13: 1.201
- C12-C14: 1.517
- C14-N15: 1.487
- N15=O16: 1.220
- N15-O17: 1.221
- C10:C4: 1.394
- C1-H18: 1.089
- C1-H19: 1.088
- C1-H20: 1.089
- C2-H21: 1.089
- C3-H22: 1.091
- C3-H23: 1.091
- C5-H24: 1.081
- C6-H25: 1.080
- C9-H26: 1.080
- C10-H27: 1.083
- C14-H28: 1.084
- C14-H29: 1.085

angle: value (degrees)
- C1-C2-C3: 113.5
- C1-C2-O11: 108.8
- C3-C2-O11: 105.4
- C2-C3-C4: 112.5
- C3-C4-C5: 120.9
- C3-C4-C10: 120.5
- C5-C4-C10: 118.6
- C4-C5-C6: 121.0
- C5-C6-C7: 119.2
- C6-C7-Cl8: 119.5
- C6-C7-C9: 121.1
- Cl8-C7-C9: 119.4
- C7-C9-C10: 119.0
- C9-C10-C4: 121.2

**CO[C@](O)(C[N+](=O)[O-])c1ccc(F)cc1**

bond: length (Å)
- C1-O2: 1.423
- O2-C3: 1.407
- C3-O4: 1.392
- C3-C5: 1.532
- C5-N6: 1.494
- N6=O7: 1.229
- N6-O8: 1.213
- C3-C9: 1.518
- C9:C10: 1.394
- C10:C11: 1.388
- C11:C12: 1.384
- C12-F13: 1.341
- C12:C14: 1.382
- C14:C15: 1.391
- C15:C9: 1.391
- C1-H16: 1.085
- C1-H17: 1.088
- C1-H18: 1.091
- O4-H19: 0.968
- C5-H20: 1.083
- C5-H21: 1.087
- C10-H22: 1.082
- C11-H23: 1.080
- C14-H24: 1.080
- C15-H25: 1.079

angle: value (degrees)
- C1-O2-C3: 114.4
- O2-C3-O4: 112.5
- O2-C3-C5: 103.7
- O2-C3-C9: 112.1
- O4-C3-C5: 111.9
- O4-C3-C9: 108.3
- C5-C3-C9: 108.3
- C3-C5-N6: 111.1
- C5-N6-O7: 117.2
- C5-N6-O8: 118.0
- O7-N6-O8: 124.8
- C3-C9-C10: 119.1
- C3-C9-C15: 121.3
- C10-C9-C15: 119.6

**C#C[C@H]1CNCS[C@]1(CCO)CO[C@@H]1CCCC[C@H](NO)[C@@H]1C=O**

bond: length (Å)
- C1#C2: 1.206
- C2-C3: 1.464
- C3-C4: 1.545
- C4-N5: 1.451
- N5-C6: 1.440
- C6-S7: 1.828
- S7-C8: 1.834
- C8-C9: 1.537
- C9-C10: 1.516
- C10-O11: 1.427
- C8-C12: 1.534
- C12-O13: 1.407
- O13-C14: 1.422
- C14-C15: 1.532
- C15-C16: 1.531
- C16-C17: 1.525
- C17-C18: 1.526
- C18-C19: 1.530
- C19-N20: 1.465
- N20-O21: 1.446
- C19-C22: 1.533
- C22-C23: 1.513
- C23=O24: 1.209
- C8-C3: 1.547
- C22-C14: 1.540
- C1-H25: 1.062
- C3-H26: 1.095
- C4-H27: 1.091
- C4-H28: 1.089
- N5-H29: 1.014
- C6-H30: 1.090
- C6-H31: 1.088
- C9-H32: 1.089
- C9-H33: 1.092
- C10-H34: 1.093
- C10-H35: 1.093
- O11-H36: 0.958
- C12-H37: 1.094
- C12-H38: 1.095
- C14-H39: 1.098
- C15-H40: 1.093
- C15-H41: 1.093
- C16-H42: 1.090
- C16-H43: 1.092
- C17-H44: 1.094
- C17-H45: 1.092
- C18-H46: 1.091
- C18-H47: 1.091
- C19-H48: 1.093
- N20-H49: 1.016
- O21-H50: 0.959
- C22-H51: 1.094
- C23-H52: 1.103

angle: value (degrees)
- C1-C2-C3: 177.4
- C2-C3-C4: 108.8
- C2-C3-C8: 112.3
- C4-C3-C8: 113.4
- C3-C4-N5: 114.8
- C4-N5-C6: 112.4
- N5-C6-S7: 115.5
- C6-S7-C8: 99.1
- S7-C8-C9: 104.8
- S7-C8-C12: 109.6
- S7-C8-C3: 110.1
- C9-C8-C12: 111.5
- C9-C8-C3: 111.8
- C12-C8-C3: 108.9

**C#C[C@H]1CNCS[C@]1(CCO)CO[C@@H]1CCCC[C@@H](NO)[C@H]1C=O**

bond: length (Å)
- C1#C2: 1.207
- C2-C3: 1.465
- C3-C4: 1.550
- C4-N5: 1.449
- N5-C6: 1.437
- C6-S7: 1.830
- S7-C8: 1.830
- C8-C9: 1.543
- C9-C10: 1.526
- C10-O11: 1.426
- C8-C12: 1.525
- C12-O13: 1.412
- O13-C14: 1.428
- C14-C15: 1.520
- C15-C16: 1.530
- C16-C17: 1.532
- C17-C18: 1.532
- C18-C19: 1.528
- C19-N20: 1.467
- N20-O21: 1.434
- C19-C22: 1.541
- C22-C23: 1.501
- C23=O24: 1.208
- C8-C3: 1.558
- C22-C14: 1.540
- C1-H25: 1.062
- C3-H26: 1.093
- C4-H27: 1.086
- C4-H28: 1.089
- N5-H29: 1.014
- C6-H30: 1.087
- C6-H31: 1.088
- C9-H32: 1.095
- C9-H33: 1.090
- C10-H34: 1.088
- C10-H35: 1.093
- O11-H36: 0.962
- C12-H37: 1.097
- C12-H38: 1.091
- C14-H39: 1.096
- C15-H40: 1.092
- C15-H41: 1.091
- C16-H42: 1.091
- C16-H43: 1.093
- C17-H44: 1.091
- C17-H45: 1.093
- C18-H46: 1.090
- C18-H47: 1.095
- C19-H48: 1.090
- N20-H49: 1.015
- O21-H50: 0.966
- C22-H51: 1.096
- C23-H52: 1.108

angle: value (degrees)
- C1-C2-C3: 177.9
- C2-C3-C4: 108.3
- C2-C3-C8: 112.1
- C4-C3-C8: 115.8
- C3-C4-N5: 115.7
- C4-N5-C6: 111.6
- N5-C6-S7: 114.3
- C6-S7-C8: 101.1
- S7-C8-C9: 103.0
- S7-C8-C12: 112.2
- S7-C8-C3: 111.1
- C9-C8-C12: 106.9
- C9-C8-C3: 112.2
- C12-C8-C3: 111.1

**C#C[C@H]1CNCS[C@@]1(CCO)CO[C@H]1CCCC[C@@H](NO)[C@H]1C=O**

bond: length (Å)
- C1#C2: 1.206
- C2-C3: 1.463
- C3-C4: 1.547
- C4-N5: 1.450
- N5-C6: 1.435
- C6-S7: 1.838
- S7-C8: 1.833
- C8-C9: 1.543
- C9-C10: 1.526
- C10-O11: 1.415
- C8-C12: 1.533
- C12-O13: 1.405
- O13-C14: 1.423
- C14-C15: 1.528
- C15-C16: 1.524
- C16-C17: 1.529
- C17-C18: 1.529
- C18-C19: 1.532
- C19-N20: 1.461
- N20-O21: 1.441
- C19-C22: 1.549
- C22-C23: 1.515
- C23=O24: 1.208
- C8-C3: 1.553
- C22-C14: 1.533
- C1-H25: 1.063
- C3-H26: 1.096
- C4-H27: 1.088
- C4-H28: 1.090
- N5-H29: 1.013
- C6-H30: 1.090
- C6-H31: 1.088
- C9-H32: 1.096
- C9-H33: 1.089
- C10-H34: 1.094
- C10-H35: 1.089
- O11-H36: 0.964
- C12-H37: 1.093
- C12-H38: 1.100
- C14-H39: 1.101
- C15-H40: 1.093
- C15-H41: 1.092
- C16-H42: 1.092
- C16-H43: 1.094
- C17-H44: 1.094
- C17-H45: 1.091
- C18-H46: 1.090
- C18-H47: 1.092
- C19-H48: 1.092
- N20-H49: 1.018
- O21-H50: 0.959
- C22-H51: 1.092
- C23-H52: 1.103

angle: value (degrees)
- C1-C2-C3: 174.6
- C2-C3-C4: 107.9
- C2-C3-C8: 113.5
- C4-C3-C8: 113.6
- C3-C4-N5: 114.7
- C4-N5-C6: 112.4
- N5-C6-S7: 114.6
- C6-S7-C8: 97.9
- S7-C8-C9: 113.7
- S7-C8-C12: 107.4
- S7-C8-C3: 109.6
- C9-C8-C12: 106.4
- C9-C8-C3: 108.7
- C12-C8-C3: 111.0